Calculated forces (±0.2 kcal/mol/Å), one bond to hydrogen stretched or pressed. Atoms in the order of the SMILES, hydrogens last

molecule,bond,relaxed length (Å),length (Å),"force on H, away from its neighbour (kcal/mol/Å)",energy above the relaxed shape (kcal/mol)
CC(=O)NCN(C)/C=C\c1ccc([N+](=O)[O-])cc1,C5–H23,1.089,1.415,-101.5,22.5